**Geometry (computed, gas phase, Å, at the energy minimum)**

O=S(=O)(c1ccncn1)[C@H]1CCC[C@H]2CCC[C@@H]3CNCC[C@@]231, C17H25N3O2S:

Rotational constants (GHz): 0.436, 0.193, 0.172

48
O=S(=O)(c1ccncn1)[C@H]1CCC[C@H]2CCC[C@@H]3CNCC[C@@]231
H 2.626 3.096 1.259
C -2.820 1.001 0.831
H 1.283 3.953 1.988
C -0.315 1.464 1.614
C 1.090 1.797 2.081
O -1.998 -2.212 -0.124
O -0.475 -2.124 1.865
H -1.873 2.382 -0.545
H 0.315 -1.658 -2.037
H -2.901 -0.466 2.281
H -1.087 -0.632 -2.061
N 1.691 -3.027 -0.120
H -0.078 3.745 0.054
C -0.038 -0.663 -1.772
H 3.522 -3.896 -0.471
C 1.541 3.090 1.372
C 0.380 -3.202 -0.256
H 1.211 2.463 -2.620
H -3.721 0.559 0.411
N -2.219 0.038 1.735
C 0.706 1.842 -0.622
H -1.250 -4.436 -0.919
C -0.370 0.996 0.137
C -1.157 0.605 2.545
C 0.055 -0.462 -0.240
H 1.830 0.141 -2.456
H -2.097 0.774 -1.197
C 0.716 -5.313 -1.227
H 0.369 -6.238 -1.669
H -1.525 1.240 3.364
C -0.181 -4.337 -0.817
C 0.765 0.355 -2.579
H 1.106 1.933 3.164
H -0.834 2.429 1.574
H 1.091 -0.613 0.080
C 2.453 -4.027 -0.565
H 1.510 3.833 -0.669
C -1.816 1.318 -0.299
H -3.118 1.928 1.343
H -0.578 -0.209 2.976
S -0.712 -1.952 0.460
H 1.768 0.968 1.865
H 1.665 1.339 -0.437
H -0.495 2.114 -2.404
C 0.510 1.787 -2.128
H 0.535 0.223 -3.637
N 2.037 -5.170 -1.110
C 0.881 3.227 -0.015

C=C[C@H](O/C=C\Cl)S(C)(=O)=O, C6H9ClO3S:

Rotational constants (GHz): 1.346, 0.517, 0.439

20
C=C[C@H](O/C=C\Cl)S(C)(=O)=O
C -1.825 -2.335 -1.105
C -0.204 0.424 2.522
H 0.035 2.288 1.562
O 0.539 0.671 -2.332
H 3.024 0.244 -1.098
H -0.435 -0.626 2.422
H 0.014 0.810 3.507
O 1.249 2.522 -0.830
H -1.806 -0.332 -1.747
H 1.849 -0.913 -0.407
C 2.194 0.117 -0.407
C -1.506 -1.049 -0.997
H 2.466 0.448 0.591
C -0.494 0.782 0.077
Cl -1.322 -3.511 0.044
C -0.198 1.236 1.468
H -2.409 -2.700 -1.931
S 0.905 1.145 -1.029
H -1.304 1.371 -0.366
O -0.771 -0.591 0.055

ON1CCC(Cl)CC1, C5H10ClNO:

Rotational constants (GHz): 4.571, 0.921, 0.803

18
ON1CCC(Cl)CC1
C 0.321 1.336 -0.039
C -0.391 -1.445 0.160
H -1.465 -1.391 0.342
C 0.003 0.724 1.318
N -0.448 0.652 -1.074
H 0.046 2.388 -0.058
H -0.602 -1.206 -1.977
H 1.412 -0.896 1.196
H -0.108 -2.495 0.108
Cl -0.098 -1.512 2.862
H 0.572 1.231 2.096
H 1.018 -0.831 -1.371
H 1.395 1.261 -0.256
O -0.030 1.240 -2.321
H -0.848 1.605 -2.668
C -0.056 -0.751 -1.153
C 0.336 -0.755 1.297
H -1.057 0.846 1.540

Oc1ccccc1CCc1cccc2c3c(cnc12)CCOC3, C20H19NO2:

Rotational constants (GHz): 0.556, 0.138, 0.113

42
Oc1ccccc1CCc1cccc2c3c(cnc12)CCOC3
C -0.154 -1.797 -3.015
O 2.846 -4.399 -1.258
C -0.732 2.666 2.294
C 1.523 -2.486 0.240
H -2.269 0.847 -3.106
C 1.764 -3.759 -1.894
C -0.915 3.235 1.025
C -1.397 4.540 0.947
H 0.222 -2.587 -3.650
C 1.186 -2.629 -1.084
H -1.537 4.980 -0.033
C -1.687 5.281 2.085
H 1.235 -1.263 2.001
O -0.269 1.405 2.481
H -2.549 1.840 -0.957
C -1.168 0.273 -1.383
H 2.149 -3.384 -2.841
N 0.136 -0.524 0.452
C -1.555 0.145 -2.696
H -1.374 -0.958 -4.542
H -2.058 6.292 1.998
H -0.531 3.106 -1.069
H -2.017 0.936 0.447
C 0.970 -1.401 0.957
C -0.235 -0.666 -0.855
H 2.073 -3.695 1.917
C 2.443 -3.465 0.916
H -1.702 5.269 4.234
C -1.049 -0.886 -3.514
C -1.014 3.407 3.440
H -0.855 2.942 4.403
C -1.681 1.367 -0.497
H -0.206 0.888 1.653
C -0.610 2.439 -0.210
C 2.537 -4.729 0.085
H 3.438 -3.029 1.027
H 1.592 -5.283 0.123
C 0.272 -1.708 -1.667
H 3.335 -5.380 0.433
H 0.971 -4.486 -2.117
H 0.360 1.951 -0.103
C -1.488 4.706 3.336

COC(=O)/C(O)=C/C(=O)Cc1cccs1, C10H10O4S:

Rotational constants (GHz): 0.973, 0.266, 0.234

25
COC(=O)/C(O)=C/C(=O)Cc1cccs1
C -0.142 -0.670 0.523
H -1.855 2.254 -3.718
H 0.663 1.734 4.822
H 1.770 2.603 3.746
H -2.116 -1.857 -1.067
H 0.436 1.510 -4.766
H 2.427 1.501 4.991
C 1.614 1.681 4.299
H -0.971 -2.818 -2.016
H -0.850 0.129 0.373
O 1.663 -1.483 1.831
C -1.112 -1.873 -1.494
S 0.404 -0.527 -3.430
C -0.144 0.979 -4.031
H 1.557 -2.188 1.145
C -1.335 1.341 -3.472
H -2.731 0.471 -1.985
C -0.109 -1.820 -0.359
O 1.622 0.562 3.403
C -1.809 0.378 -2.539
O -0.127 1.494 2.343
C 0.735 -0.581 1.553
O 0.704 -2.735 -0.207
C -0.973 -0.697 -2.411
C 0.682 0.610 2.466

COC(=O)/C(O)=C\C(=O)Cc1cccs1, C10H10O4S:

Rotational constants (GHz): 0.735, 0.488, 0.426

25
COC(=O)/C(O)=C\C(=O)Cc1cccs1
H -0.826 -1.901 2.248
H -1.904 1.695 1.706
C -0.424 0.146 1.722
O 1.380 0.439 -2.747
H 0.548 -2.577 -0.775
H 1.972 -1.553 -1.109
C 1.312 -1.306 2.262
C -1.483 1.649 -0.948
C 2.017 -0.166 2.003
C -2.060 0.555 -0.110
H 1.772 -2.233 2.569
O -0.031 2.633 -2.498
C -0.089 -1.126 2.098
H 0.751 2.339 -2.989
H 0.977 -2.146 -2.458
C 0.435 0.376 -1.991
C 0.966 -1.816 -1.423
O 0.099 -0.682 -1.279
H 3.081 -0.010 2.063
C -1.793 0.657 1.388
C -0.440 1.566 -1.780
H -2.537 0.047 1.897
O -2.744 -0.329 -0.567
H -1.961 2.617 -0.846
S 0.981 1.126 1.565